Computed effects of one substituent (gas phase, 298.15 K, machine-learned potential, ±2 kJ/mol)

Bond dissociation enthalpy:

substituent,molecule,product,bond dissociation enthalpy (kJ/mol)
ethynyl,C#CCNC(=O)NCC#N,C#C[CH2] + N#CCNC([NH])=O,329
formyl,N#CCNC(=O)NCC=O,N#CCNC([NH])=O + [CH2]C=O,360
carboxy,N#CCNC(=O)NCC(=O)O,N#CCNC([NH])=O + [CH2]C(=O)O,370
amino,N#CCNC(=O)NCN,N#CCNC([NH])=O + [CH2]N,375
methyl,CCNC(=O)NCC#N,[CH2]C + N#CCNC([NH])=O,385
bromo,N#CCNC(=O)NCBr,N#CCNC([NH])=O + [CH2]Br,387
trifluoromethyl,N#CCNC(=O)NCC(F)(F)F,N#CCNC([NH])=O + [CH2]C(F)(F)F,390
methoxy,COCNC(=O)NCC#N,[CH2]OC + N#CCNC([NH])=O,394

substituent,molecule,product,bond dissociation enthalpy (kJ/mol)
isopropyl,CC(C)c1cccc(NC[N+](=O)[O-])c1,CC(C)c1cccc([NH])c1 + [CH2][N+](=O)[O-],319
hydroxymethyl,O=[N+]([O-])CNc1cccc(CO)c1,[CH2][N+](=O)[O-] + [NH]c1cccc(CO)c1,319
bromo,O=[N+]([O-])CNc1cccc(Br)c1,[CH2][N+](=O)[O-] + [NH]c1cccc(Br)c1,319
acetyl,CC(=O)c1cccc(NC[N+](=O)[O-])c1,CC(=O)c1cccc([NH])c1 + [CH2][N+](=O)[O-],319
fluoro,O=[N+]([O-])CNc1cccc(F)c1,[CH2][N+](=O)[O-] + [NH]c1cccc(F)c1,319
methoxycarbonyl,COC(=O)c1cccc(NC[N+](=O)[O-])c1,COC(=O)c1cccc([NH])c1 + [CH2][N+](=O)[O-],320
trifluoromethyl,O=[N+]([O-])CNc1cccc(C(F)(F)F)c1,[CH2][N+](=O)[O-] + [NH]c1cccc(C(F)(F)F)c1,321
methylsulfonyl,CS(=O)(=O)c1cccc(NC[N+](=O)[O-])c1,CS(=O)(=O)c1cccc([NH])c1 + [CH2][N+](=O)[O-],324

Deprotonation enthalpy:

substituent,molecule,product,deprotonation enthalpy (kJ/mol)
cyanomethyl,CC(=O)OC(CC#N)CS(C)(=O)=O,CC(=O)OC([CH-]S(C)(=O)=O)CC#N,1453
fluoromethyl,CC(=O)OC(CF)CS(C)(=O)=O,CC(=O)OC([CH-]S(C)(=O)=O)CF,1471
acetoxy,CC(=O)OC(CS(C)(=O)=O)OC(C)=O,CC(=O)OC([CH-]S(C)(=O)=O)OC(C)=O,1478
ethynyl,C#CC(CS(C)(=O)=O)OC(C)=O,C#CC([CH-]S(C)(=O)=O)OC(C)=O,1481
H,CC(=O)OCCS(C)(=O)=O,CC(=O)OC[CH-]S(C)(=O)=O,1486
phenyl,CC(=O)OC(CS(C)(=O)=O)c1ccccc1,CC(=O)OC([CH-]S(C)(=O)=O)c1ccccc1,1488
methoxy,COC(CS(C)(=O)=O)OC(C)=O,COC([CH-]S(C)(=O)=O)OC(C)=O,1492